Conformers (computed, isolated molecules, atoms numbered as in the SMILES, hydrogens last, ±0.4 kJ/mol)

CC#CCSC(=O)CCOC:

conformer: shape | ΔE (kJ/mol)
- 1: C3-C4-S5-C6 179°; C4-S5-C6-O7 1°; S5-C6-C8-C9 -138°; C6-C8-C9-O10 68°; C8-C9-O10-C11 -173° | 0.00
- 2: C3-C4-S5-C6 -180°; C4-S5-C6-O7 -2°; S5-C6-C8-C9 133°; C6-C8-C9-O10 176°; C8-C9-O10-C11 180° | 2.45
- 3: C3-C4-S5-C6 -177°; C4-S5-C6-O7 1°; S5-C6-C8-C9 -123°; C6-C8-C9-O10 -178°; C8-C9-O10-C11 -180° | 2.54
- 4: C3-C4-S5-C6 -180°; C4-S5-C6-O7 0°; S5-C6-C8-C9 180°; C6-C8-C9-O10 180°; C8-C9-O10-C11 180° | 2.59
- 5: C3-C4-S5-C6 -177°; C4-S5-C6-O7 -1°; S5-C6-C8-C9 48°; C6-C8-C9-O10 62°; C8-C9-O10-C11 -175° | 3.84

CC#CCSC(=O)CS(C)(=O)=O:

- 1: C3-C4-S5-C6 -177°; C4-S5-C6-O7 1°; S5-C6-C8-S9 110°; C6-C8-S9-C10 68° | 0.00
- 2: C3-C4-S5-C6 -176°; C4-S5-C6-O7 2°; S5-C6-C8-S9 112°; C6-C8-S9-C10 69° | 0.05
- 3: C3-C4-S5-C6 -82°; C4-S5-C6-O7 -1°; S5-C6-C8-S9 113°; C6-C8-S9-C10 69° | 0.84
- 4: C3-C4-S5-C6 -80°; C4-S5-C6-O7 -3°; S5-C6-C8-S9 -108°; C6-C8-S9-C10 -66° | 1.16
- 5: C3-C4-S5-C6 175°; C4-S5-C6-O7 4°; S5-C6-C8-S9 90°; C6-C8-S9-C10 -78° | 9.71

CC#CCSC(=O)Cc1ccc([N+](=O)[O-])cc1:

- 1: C3-C4-S5-C6 -180°; C4-S5-C6-O7 2°; S5-C6-C8-C9 101°; C6-C8-C9-C10 -106°; C11-C12-N13-O14 180° | 0.00
- 2: C3-C4-S5-C6 -176°; C4-S5-C6-O7 -2°; S5-C6-C8-C9 -101°; C6-C8-C9-C10 102°; C11-C12-N13-O14 -1° | 0.09
- 3: C3-C4-S5-C6 177°; C4-S5-C6-O7 3°; S5-C6-C8-C9 98°; C6-C8-C9-C10 -106°; C11-C12-N13-O14 -179° | 0.09
- 4: C3-C4-S5-C6 180°; C4-S5-C6-O7 -2°; S5-C6-C8-C9 -99°; C6-C8-C9-C10 -77°; C11-C12-N13-O14 -1° | 0.14
- 5: C3-C4-S5-C6 94°; C4-S5-C6-O7 1°; S5-C6-C8-C9 -101°; C6-C8-C9-C10 115°; C11-C12-N13-O14 1° | 1.29

CC#CCSC(=O)Cc1cccs1:

- 1: C3-C4-S5-C6 -179°; C4-S5-C6-O7 -2°; S5-C6-C8-C9 -98°; C6-C8-C9-C10 106° | 0.00
- 2: C3-C4-S5-C6 -178°; C4-S5-C6-O7 -3°; S5-C6-C8-C9 -101°; C6-C8-C9-C10 109° | 0.01
- 3: C3-C4-S5-C6 -178°; C4-S5-C6-O7 -2°; S5-C6-C8-C9 -99°; C6-C8-C9-C10 -75° | 0.74
- 4: C3-C4-S5-C6 -179°; C4-S5-C6-O7 2°; S5-C6-C8-C9 106°; C6-C8-C9-C10 80° | 0.80
- 5: C3-C4-S5-C6 178°; C4-S5-C6-O7 -2°; S5-C6-C8-C9 -108°; C6-C8-C9-C10 -86° | 0.86

CC#CCSC(=O)Cc1ccncc1:

- 1: C3-C4-S5-C6 -178°; C4-S5-C6-O7 2°; S5-C6-C8-C9 103°; C6-C8-C9-C10 69° | 0.00
- 2: C3-C4-S5-C6 179°; C4-S5-C6-O7 2°; S5-C6-C8-C9 101°; C6-C8-C9-C10 -104° | 0.03
- 3: C3-C4-S5-C6 -177°; C4-S5-C6-O7 2°; S5-C6-C8-C9 104°; C6-C8-C9-C10 72° | 0.04
- 4: C3-C4-S5-C6 -177°; C4-S5-C6-O7 -2°; S5-C6-C8-C9 -98°; C6-C8-C9-C10 -73° | 0.08
- 5: C3-C4-S5-C6 -173°; C4-S5-C6-O7 2°; S5-C6-C8-C9 105°; C6-C8-C9-C10 71° | 0.14

CC(=O)CC(=O)SCC(C)(C)C:

- 1: C1-C2-C4-C5 57°; C2-C4-C5-O6 -81°; C4-C5-S7-C8 -176°; C5-S7-C8-C9 99°; S7-C8-C9-C10 -180° | 0.00
- 2: C1-C2-C4-C5 -43°; C2-C4-C5-O6 -54°; C4-C5-S7-C8 180°; C5-S7-C8-C9 101°; S7-C8-C9-C10 -179° | 1.67
- 3: C1-C2-C4-C5 172°; C2-C4-C5-O6 -87°; C4-C5-S7-C8 -175°; C5-S7-C8-C9 97°; S7-C8-C9-C10 60° | 2.64
- 4: C1-C2-C4-C5 -62°; C2-C4-C5-O6 -15°; C4-C5-S7-C8 176°; C5-S7-C8-C9 -99°; S7-C8-C9-C10 -60° | 3.35
- 5: C1-C2-C4-C5 -70°; C2-C4-C5-O6 2°; C4-C5-S7-C8 -180°; C5-S7-C8-C9 100°; S7-C8-C9-C10 180° | 3.69